Computed electron affinities of radicals (gas phase, 298.15 K, ±0.5 kcal/mol)

radical	anion	electron affinity (kcal/mol)
C=C(C)C([CH]C=O)C[Si](C)(C)C	C=C(C)C([CH-]C=O)C[Si](C)(C)C	47.9